## Conformers (computed, gas phase, atoms numbered as in the SMILES, hydrogens last, ±0.4 kJ/mol)

### CCc1cccc(CB(O)O)c1

conformer,shape,energy above the lowest (kJ/mol)
1,C1-C2-C3-C4 87°; C6-C7-C8-B9 -81°; C7-C8-B9-O10 -173°; C8-B9-O10-H23 -179°; C8-B9-O11-H24 -1°,0.0
2,C1-C2-C3-C4 -100°; C6-C7-C8-B9 -100°; C7-C8-B9-O10 -9°; C8-B9-O10-H23 1°; C8-B9-O11-H24 179°,0.2
3,C1-C2-C3-C4 -94°; C6-C7-C8-B9 -86°; C7-C8-B9-O10 -2°; C8-B9-O10-H23 1°; C8-B9-O11-H24 180°,0.2
4,C1-C2-C3-C4 -88°; C6-C7-C8-B9 -98°; C7-C8-B9-O10 -7°; C8-B9-O10-H23 1°; C8-B9-O11-H24 -1°,9.2

### C[C@H](c1ccccc1)c1ccccc1NC(=O)CN

conformer,shape,energy above the lowest (kJ/mol)
1,C1-C2-C3-C4 89°; C1-C2-C9-C10 14°; C13-C14-N15-C16 1°; C14-N15-C16-O17 -1°; N15-C16-C18-N19 19°; hydrogen bond N15-H···N19 2.10 Å,0.0
2,C1-C2-C3-C4 28°; C1-C2-C9-C10 -105°; C13-C14-N15-C16 -28°; C14-N15-C16-O17 9°; N15-C16-C18-N19 13°; hydrogen bond N15-H···N19 2.05 Å,0.3
3,C1-C2-C3-C4 -169°; C1-C2-C9-C10 -107°; C13-C14-N15-C16 -8°; C14-N15-C16-O17 3°; N15-C16-C18-N19 -19°; hydrogen bond N15-H···N19 2.10 Å,4.5
4,C1-C2-C3-C4 172°; C1-C2-C9-C10 -83°; C13-C14-N15-C16 111°; C14-N15-C16-O17 1°; N15-C16-C18-N19 -12°; hydrogen bond N15-H···N19 2.10 Å,7.0
5,C1-C2-C3-C4 -162°; C1-C2-C9-C10 -105°; C13-C14-N15-C16 8°; C14-N15-C16-O17 7°; N15-C16-C18-N19 1°,9.2